Computed bonds broken and formed (isolated molecules, 298.15 K, bond dissociation enthalpies in kJ/mol, machine-learned potential, ±2 kJ/mol)

C=CC1CCC1C#CC + C → CC#CC1CCC1C + C=C
Broken: C-C in C=CC1CCC1C#CC 432.2, C-H in C 438.0
Formed: C-C in CC#CC1CCC1C 386.8, C-H in C=C 462.1
ΔH = 870.2 - 848.9 = 21.3 kJ/mol

COc1ncc(F)cn1 + O → Oc1ncc(F)cn1 + CO
Broken: C-O in COc1ncc(F)cn1 449.5, O-H in O 496.4
Formed: C-O in Oc1ncc(F)cn1 492.6, O-H in CO 438.1
ΔH = 945.9 - 930.7 = 15.2 kJ/mol

OCC(CCc1ccccn1)c1ccc(F)cc1 + ClCl → OCC(CCc1cccc(Cl)n1)c1ccc(F)cc1 + Cl
Broken: C-H in OCC(CCc1ccccn1)c1ccc(F)cc1 451.1, Cl-Cl in ClCl 242.0
Formed: C-Cl in OCC(CCc1cccc(Cl)n1)c1ccc(F)cc1 395.8, H-Cl in Cl 431.1
ΔH = 693.1 - 826.9 = -133.8 kJ/mol

CC1CCC(C)C1 + CCl → C + CC1CC(C)C(Cl)C1
Broken: H-C in CC1CCC(C)C1 403.3, C-Cl in CCl 349.7
Formed: H-C in C 438.0, C-Cl in CC1CC(C)C(Cl)C1 348.2
ΔH = 753.0 - 786.2 = -33.2 kJ/mol